# Computed conformers (isolated molecules, atoms numbered as in the SMILES, hydrogens last, ±0.004 eV)

## C=CNC(=S)Nc1ccc(OC)cc1

conformer: shape | relative energy (eV)
- 1: C1-C2-N3-C4 178°; C2-N3-C4-S5 -2°; N3-C4-N6-C7 -6°; C4-N6-C7-C8 -63°; C9-C10-O11-C12 -179° | 0.000
- 2: C1-C2-N3-C4 177°; C2-N3-C4-S5 -2°; N3-C4-N6-C7 -6°; C4-N6-C7-C8 -60°; C9-C10-O11-C12 -1° | 0.001
- 3: C1-C2-N3-C4 178°; C2-N3-C4-S5 -156°; N3-C4-N6-C7 39°; C4-N6-C7-C8 27°; C9-C10-O11-C12 0° | 0.128
- 4: C1-C2-N3-C4 -177°; C2-N3-C4-S5 156°; N3-C4-N6-C7 -39°; C4-N6-C7-C8 -28°; C9-C10-O11-C12 180° | 0.132
- 5: C1-C2-N3-C4 167°; C2-N3-C4-S5 168°; N3-C4-N6-C7 -180°; C4-N6-C7-C8 -53°; C9-C10-O11-C12 3° | 0.155

## C=CNC(=S)Nc1ccncc1

- 1: C1-C2-N3-C4 175°; C2-N3-C4-S5 -5°; N3-C4-N6-C7 -18°; C4-N6-C7-C8 -31° | 0.000
- 2: C1-C2-N3-C4 177°; C2-N3-C4-S5 -155°; N3-C4-N6-C7 47°; C4-N6-C7-C8 -178° | 0.079
- 3: C1-C2-N3-C4 167°; C2-N3-C4-S5 167°; N3-C4-N6-C7 174°; C4-N6-C7-C8 154° | 0.103
- 4: C1-C2-N3-C4 176°; C2-N3-C4-S5 -3°; N3-C4-N6-C7 176°; C4-N6-C7-C8 -32° | 0.112
- 5: C1-C2-N3-C4 22°; C2-N3-C4-S5 -169°; N3-C4-N6-C7 -180°; C4-N6-C7-C8 27° | 0.130

## C=CNC(N)=S

- 1: C1-C2-N3-C4 172°; C2-N3-C4-N5 -8°; N3-C4-N5-H11 -29° | 0.000
- 2: C1-C2-N3-C4 -177°; C2-N3-C4-N5 180°; N3-C4-N5-H11 27° | 0.006
- 3: C1-C2-N3-C4 -23°; C2-N3-C4-N5 -8°; N3-C4-N5-H11 -20° | 0.054
- 4: C1-C2-N3-C4 -2°; C2-N3-C4-N5 179°; N3-C4-N5-H11 -171° | 0.178

## CC#CNC(=S)NCl

- 1: C3-N4-C5-S6 0°; N4-C5-N7-Cl8 29° | 0.000
- 2: C3-N4-C5-S6 178°; N4-C5-N7-Cl8 168° | 0.035
- 3: C3-N4-C5-S6 179°; N4-C5-N7-Cl8 169° | 0.036
- 4: C3-N4-C5-S6 -159°; N4-C5-N7-Cl8 49° | 0.088
- 5: C3-N4-C5-S6 1°; N4-C5-N7-Cl8 172° | 0.254

## CC#CNC(=S)NN

- 1: C3-N4-C5-S6 179°; N4-C5-N7-N8 180°; C5-N7-N8-H14 56° | 0.000
- 2: C3-N4-C5-S6 0°; N4-C5-N7-N8 3°; C5-N7-N8-H14 117° | 0.153
- 3: C3-N4-C5-S6 1°; N4-C5-N7-N8 -172°; C5-N7-N8-H14 31° | 0.237
- 4: C3-N4-C5-S6 -148°; N4-C5-N7-N8 28°; C5-N7-N8-H14 -77° | 0.250
- 5: C3-N4-C5-S6 0°; N4-C5-N7-N8 1°; C5-N7-N8-H14 62° | 0.316

## CC#CNC(=S)NO

- 1: C3-N4-C5-S6 -179°; N4-C5-N7-O8 -173°; C5-N7-O8-H14 -4° | 0.000
- 2: C3-N4-C5-S6 0°; N4-C5-N7-O8 23°; C5-N7-O8-H14 -126° | 0.094
- 3: C3-N4-C5-S6 -157°; N4-C5-N7-O8 43°; C5-N7-O8-H14 -100° | 0.175
- 4: C3-N4-C5-S6 -1°; N4-C5-N7-O8 24°; C5-N7-O8-H14 72° | 0.198
- 5: C3-N4-C5-S6 2°; N4-C5-N7-O8 175°; C5-N7-O8-H14 -2° | 0.213